**Isomers of C7H9NO, computed (gas phase, 298.15 K, ±0.008 eV)**

| isomer | enthalpy above the lowest of these (eV) |
| --- | --- |
| C#CCC/N=C/C(C)=O | 0.000 |
| C#CCC/N=C\C(C)=O | 0.279 |